Geometry and vibrations, calculated (isolated molecules, Å, at the energy minimum):

**CC(C)(C)CNS(=O)(=O)c1cccc(Cl)c1, C11H16ClNO2S**

32
CC(C)(C)CNS(=O)(=O)c1cccc(Cl)c1 C11H16ClNO2S
O -1.32 -0.71 2.92
C 0.08 -2.92 1.59
H 0.16 0.03 -1.02
H -1.81 2.84 0.56
H -1.66 3.90 -0.84
C -0.86 1.92 -1.16
H -2.88 1.12 -0.97
H -0.38 3.12 -2.90
C 0.08 2.34 -2.29
H -0.25 3.54 0.14
C 0.67 -1.66 1.58
H 0.36 -5.00 1.16
H 2.69 -4.70 0.34
C 1.98 -1.48 1.14
H 1.01 2.73 -1.89
S -0.26 -0.25 2.09
C -0.14 0.84 -0.35
C 2.69 -2.59 0.69
H -1.97 0.48 -2.36
C 2.11 -3.85 0.69
H -1.76 -0.24 0.47
H 2.44 -0.50 1.17
C -2.16 1.37 -1.75
H -0.93 -3.03 1.97
N -0.97 0.33 0.74
H 0.75 1.27 0.10
C 0.81 -4.01 1.14
O 0.68 0.74 2.52
Cl 4.31 -2.39 0.14
C -1.17 3.12 -0.27
H 0.31 1.50 -2.94
H -2.63 2.12 -2.40

Harmonic vibrations (cm^-1): 16, 24, 32, 72, 113, 141, 183, 185, 203, 224, 260, 265, 279, 296, 322, 326, 337, 378, 398, 408, 440, 443, 461, 509, 513, 586, 602, 622, 683, 696, 765, 805, 806, 875, 915, 935, 937, 951, 956, 961, 966, 1002, 1014, 1053, 1080, 1100, 1107, 1111, 1146, 1182, 1206, 1227, 1255, 1291, 1298, 1326, 1330, 1385, 1401, 1404, 1406, 1433, 1443, 1459, 1486, 1490, 1494, 1499, 1501, 1513, 1518, 1528, 1621, 1627, 3003, 3023, 3027, 3034, 3097, 3100, 3103, 3106, 3107, 3112, 3123, 3198, 3213, 3218, 3219, 3575
Zero-point energy: 7.072 eV
Entropy at 298.15 K (vibrations below 60 cm^-1 counted as 60): 542.1 J/(mol K)
Rotational constants (GHz): 0.592, 0.259, 0.215

**c1ccc(CO[C@H]2CC[C@H]3c4nnccc4OC[C@@H]3C2)nc1, C17H19N3O2**

41
c1ccc(CO[C@H]2CC[C@H]3c4nnccc4OC[C@@H]3C2)nc1 C17H19N3O2
C 0.51 -2.15 1.52
H 0.57 -2.27 -1.23
C 1.08 -1.66 2.82
H 0.60 0.19 -0.79
C 1.17 -0.14 4.66
C 0.89 -0.08 -2.88
H 0.82 0.73 5.19
C 0.04 -0.21 -1.64
H -0.08 5.54 -3.20
H -2.99 -0.92 0.72
H 1.81 -0.65 -2.81
H -0.23 0.02 3.02
O -0.49 -1.28 1.07
N -1.42 4.26 -2.37
C -2.43 -0.87 -0.21
H 0.33 -0.41 -3.76
H 0.11 -3.16 1.67
H -0.89 -2.08 -2.17
C -0.84 2.02 -2.24
C 2.63 -2.01 4.45
C 0.71 3.54 -3.20
H 3.45 -2.63 4.82
N -1.70 3.00 -2.01
H 2.70 -0.64 6.10
C -0.25 4.51 -2.94
H -2.99 1.17 -0.69
C -0.33 -1.66 -1.34
C -1.23 0.63 -1.81
C 0.59 -0.53 3.46
C 0.40 2.24 -2.85
C 2.22 -0.90 5.17
H 1.34 -2.24 0.80
H -1.81 0.18 -2.63
H -1.53 1.03 0.28
C -1.19 -1.74 -0.08
O 1.31 1.27 -3.10
C -2.08 0.58 -0.55
H 1.66 3.78 -3.67
H -3.06 -1.29 -1.00
H -1.49 -2.78 0.09
N 2.09 -2.40 3.30

Harmonic vibrations (cm^-1): 11, 20, 34, 58, 86, 95, 162, 172, 181, 195, 232, 255, 276, 332, 339, 363, 403, 408, 434, 443, 447, 472, 494, 514, 523, 582, 612, 636, 638, 666, 723, 743, 756, 769, 810, 824, 836, 858, 863, 879, 904, 912, 946, 966, 980, 983, 990, 1010, 1016, 1018, 1043, 1047, 1068, 1070, 1078, 1105, 1109, 1123, 1132, 1138, 1150, 1160, 1164, 1184, 1208, 1230, 1245, 1249, 1253, 1260, 1274, 1292, 1301, 1314, 1315, 1327, 1332, 1366, 1370, 1383, 1390, 1396, 1402, 1414, 1417, 1429, 1471, 1479, 1481, 1493, 1501, 1507, 1514, 1517, 1595, 1623, 1630, 1642, 2972, 2992, 2994, 3016, 3023, 3033, 3035, 3039, 3055, 3078, 3095, 3116, 3122, 3174, 3191, 3193, 3211, 3216, 3227
Zero-point energy: 9.289 eV
Entropy at 298.15 K (vibrations below 60 cm^-1 counted as 60): 563.6 J/(mol K)
Rotational constants (GHz): 0.510, 0.140, 0.133

**c1ccc(CO[C@H]2CC[C@@H]3c4nnccc4OC[C@H]3C2)nc1, C17H19N3O2**

41
c1ccc(CO[C@H]2CC[C@@H]3c4nnccc4OC[C@H]3C2)nc1 C17H19N3O2
H 1.83 1.23 -3.24
C 0.68 -0.81 1.93
H 2.40 -1.71 0.98
H -1.09 0.52 -6.32
H -2.30 0.81 2.54
C -1.41 0.23 2.76
C -0.55 -0.00 1.54
H 2.47 -0.06 -0.93
H -1.02 1.89 0.60
C 0.71 1.01 -0.37
H 1.21 0.13 -5.40
C 1.91 0.16 -0.02
H 0.66 3.85 -1.97
N 0.72 -4.18 3.40
C -0.77 0.97 -5.39
C -0.14 1.30 0.87
H -0.69 -5.16 4.50
C 0.85 1.37 -3.69
C 0.50 0.76 -4.88
N -1.32 2.37 -3.52
C -1.39 -3.20 3.99
H 0.09 0.46 -1.09
C 0.23 -2.03 2.70
H -1.15 -0.59 0.83
H 2.57 0.75 0.63
C 1.52 -1.13 0.70
H -0.70 3.04 -1.21
C -0.47 -4.23 3.99
C -1.64 1.79 -4.68
H -0.83 0.74 3.54
C 0.23 2.87 -1.75
N 1.05 -3.07 2.75
H 0.93 -1.77 0.03
H -2.64 1.98 -5.05
C -0.09 2.16 -3.04
C -1.03 -2.04 3.33
H -2.35 -3.28 4.48
O 1.19 2.20 -0.97
O -1.90 -1.01 3.30
H 1.28 -0.19 2.60
H 0.46 1.91 1.56

Harmonic vibrations (cm^-1): 14, 20, 32, 60, 79, 120, 141, 168, 185, 222, 234, 272, 278, 328, 350, 368, 410, 419, 428, 436, 442, 471, 501, 519, 532, 542, 582, 616, 643, 646, 694, 748, 756, 770, 804, 822, 827, 861, 864, 891, 903, 912, 954, 978, 983, 985, 1009, 1009, 1014, 1017, 1041, 1050, 1066, 1068, 1075, 1111, 1119, 1126, 1130, 1139, 1146, 1156, 1162, 1190, 1207, 1232, 1243, 1255, 1261, 1275, 1277, 1285, 1298, 1309, 1322, 1327, 1329, 1348, 1367, 1384, 1388, 1396, 1400, 1415, 1416, 1420, 1470, 1481, 1487, 1497, 1499, 1506, 1511, 1517, 1595, 1620, 1630, 1641, 2980, 2984, 3004, 3023, 3028, 3030, 3037, 3042, 3080, 3091, 3094, 3120, 3121, 3176, 3190, 3193, 3206, 3214, 3215
Zero-point energy: 9.291 eV
Entropy at 298.15 K (vibrations below 60 cm^-1 counted as 60): 562.4 J/(mol K)
Rotational constants (GHz): 0.640, 0.124, 0.121